Electron affinities of radicals, calculated (isolated molecules, 298.15 K, machine-learned potential, ±0.6 kcal/mol)

radical: anion; electron affinity (kcal/mol)
- CC(C)C1CCC=C1[NH]: CC(C)C1CCC=C1[NH-]; 28.4
- [CH2]C(=O)NC(=Cc1ccc(F)cc1)C1CC1: [CH2-]C(=O)NC(=Cc1ccc(F)cc1)C1CC1; 45.6
- O=C1C[C]1C1CO1: O=C1C[C-]1C1CO1; 50.9
- CC(=O)[N]C(=Cc1ccc(F)cc1)C1CC1: CC(=O)[N-]C(=Cc1ccc(F)cc1)C1CC1; 58.3